Electron affinities of radicals, computed (isolated molecules, 298.15 K, ±2 kJ/mol)

| radical | anion | electron affinity (kJ/mol) |
| --- | --- | --- |
| CC(=O)Oc1ccc([NH])cc1 | CC(=O)Oc1ccc([NH-])cc1 | 176.6 |
| [CH2]C(=O)Oc1ccc(N)cc1 | [CH2-]C(=O)Oc1ccc(N)cc1 | 197.3 |
| [C]#CCC1C=CC(c2cccs2)C=C1 | [C-]#CCC1C=CC(c2cccs2)C=C1 | 303.5 |